# Bonds broken and formed (computed, gas phase, 298.15 K, bond dissociation enthalpies in kJ/mol, ±2 kJ/mol)

CS(=O)(=O)COCC#N + hydrogen, [H][H] → N#CCO + dimethyl sulfone, CS(C)(=O)=O
Broken: O-C in CS(=O)(=O)COCC#N 369.4, H-H in hydrogen, [H][H] 435.4
Formed: O-H in N#CCO 449.0, C-H in dimethyl sulfone, CS(C)(=O)=O 437.7
ΔH = 804.8 - 886.7 = -81.9 kJ/mol

NC(=O)CCCC(=O)O + hydrogen, [H][H] → acetic acid, CC(=O)O + CCC(N)=O
Broken: C-C in NC(=O)CCCC(=O)O 365.8, H-H in hydrogen, [H][H] 435.4
Formed: C-H in acetic acid, CC(=O)O 412.6, C-H in CCC(N)=O 425.1
ΔH = 801.2 - 837.7 = -36.5 kJ/mol